**Acidities of COC(=O)c1ccnc(C(=O)NC2CCCC(NN)N2C(N)=O)c1 (calculated, isolated molecules, 298.15 K, ±0.03 eV)**

| ion formed | atom | deprotonation enthalpy (eV) |
| --- | --- | --- |
| COC(=O)c1ccnc(C(=O)[N-]C2CCCC(NN)N2C(N)=O)c1 | N | 14.870 |
| COC(=O)c1ccnc(C(=O)NC2CCCC(NN)N2C([NH-])=O)c1 | N | 15.083 |
| COC(=O)c1ccnc(C(=O)NC2CCCC([N-]N)N2C(N)=O)c1 | N | 15.713 |
| COC(=O)c1ccnc(C(=O)NC2CCCC(N[NH-])N2C(N)=O)c1 | N | 16.045 |